# Enthalpies of isomers of C7H13NO2 (computed, gas phase, 298.15 K, from a machine-learned potential, ±0.5 kcal/mol)

isomer,ΔH relative to the lowest isomer listed (kcal/mol)
C#CCC[C@@](N)(O)COC,57.5
CC/C(=N\C[C@@H]1CO1)OC,50.9
C=CCC(=O)[C@@H](O)N(C)C,35.2
C/N=C(\CCOC)C(C)=O,35.2
CC(=O)CCO/C=C/CN,34.7
C=CCCC(=O)NCOC,25.0
CC(=O)CC/N=C/CCO,22.6
C/C(O)=C/C(=O)CN(C)C,20.3
CC(C)(C)[C@@]1(C(=O)O)CN1,15.7
C=CCC[C@@H](CO)C(N)=O,10.8
CC(=O)OC1CCNCC1,1.5
CCN1CC[C@@H](O)CC1=O,0.0